## Calculated conformers (isolated molecules, atoms numbered as in the SMILES, hydrogens last, ±0.004 eV)

### COC(=O)CC=C=C[C@H]1CO1

{"conformer": "1", "shape": "C1-O2-C3-O4 -1°; O2-C3-C5-C6 160°; C3-C5-C6-C7 -130°; C7-C8-C9-C10 152°", "relative_energy_ev": 0.000}
{"conformer": "2", "shape": "C1-O2-C3-O4 -1°; O2-C3-C5-C6 -58°; C3-C5-C6-C7 -116°; C7-C8-C9-C10 152°", "relative_energy_ev": 0.016}
{"conformer": "3", "shape": "C1-O2-C3-O4 -7°; O2-C3-C5-C6 -77°; C3-C5-C6-C7 -62°; C7-C8-C9-C10 -74°", "relative_energy_ev": 0.050}
{"conformer": "4", "shape": "C1-O2-C3-O4 -4°; O2-C3-C5-C6 -77°; C3-C5-C6-C7 -82°; C7-C8-C9-C10 -59°", "relative_energy_ev": 0.052}
{"conformer": "5", "shape": "C1-O2-C3-O4 -1°; O2-C3-C5-C6 168°; C3-C5-C6-C7 -128°; C7-C8-C9-C10 24°", "relative_energy_ev": 0.053}

### C/C(=C/B(O)O)c1ccc([N+](=O)[O-])cc1

{"conformer": "1", "shape": "C2-C3-B4-O5 -6°; C3-B4-O5-H20 2°; C3-B4-O6-H21 179°; C1-C2-C7-C8 114°; C9-C10-N11-O12 3°", "relative_energy_ev": 0.000}
{"conformer": "2", "shape": "C2-C3-B4-O5 -11°; C3-B4-O5-H20 -179°; C3-B4-O6-H21 -2°; C1-C2-C7-C8 118°; C9-C10-N11-O12 -180°", "relative_energy_ev": 0.065}
{"conformer": "3", "shape": "C2-C3-B4-O5 -160°; C3-B4-O5-H20 3°; C3-B4-O6-H21 -2°; C1-C2-C7-C8 56°; C9-C10-N11-O12 1°", "relative_energy_ev": 0.109}
{"conformer": "4", "shape": "C2-C3-B4-O5 10°; C3-B4-O5-H20 179°; C3-B4-O6-H21 -178°; C1-C2-C7-C8 -115°; C9-C10-N11-O12 -1°", "relative_energy_ev": 0.165}

### C/C(=C\B(O)O)c1ccc([N+](=O)[O-])cc1

{"conformer": "1", "shape": "C2-C3-B4-O5 2°; C3-B4-O5-H20 -180°; C3-B4-O6-H21 0°; C1-C2-C7-C8 -144°; C9-C10-N11-O12 0°", "relative_energy_ev": 0.000}
{"conformer": "2", "shape": "C2-C3-B4-O5 -33°; C3-B4-O5-H20 -4°; C3-B4-O6-H21 178°; C1-C2-C7-C8 -149°; C9-C10-N11-O12 -1°", "relative_energy_ev": 0.047}
{"conformer": "3", "shape": "C2-C3-B4-O5 1°; C3-B4-O5-H20 -180°; C3-B4-O6-H21 -180°; C1-C2-C7-C8 -146°; C9-C10-N11-O12 1°", "relative_energy_ev": 0.108}

### COC(=O)c1cc(S(C)(=O)=O)oc1C

{"conformer": "1", "shape": "C1-O2-C3-O4 0°; O2-C3-C5-C6 -1°; C6-C7-S8-C9 -112°", "relative_energy_ev": 0.000}
{"conformer": "2", "shape": "C1-O2-C3-O4 0°; O2-C3-C5-C6 179°; C6-C7-S8-C9 -110°", "relative_energy_ev": 0.048}
{"conformer": "3", "shape": "C1-O2-C3-O4 1°; O2-C3-C5-C6 -178°; C6-C7-S8-C9 -109°", "relative_energy_ev": 0.053}